## Bond strengths of CC(C)(C)c1nc2ccc(C=O)cc2[nH]1 (computed, gas phase, 298.15 K, machine-learned potential, ±0.6 kcal/mol)

{"bond": "C-H", "radicals_formed": "CC(C)(C)c1nc2[c]cc(C=O)cc2[nH]1 + [H]", "bond_dissociation_enthalpy_kcal_per_mol": 114.8}
{"bond": "C-H", "radicals_formed": "CC(C)(C)c1nc2ccc(C=O)[c]c2[nH]1 + [H]", "bond_dissociation_enthalpy_kcal_per_mol": 114.5}
{"bond": "C-H", "radicals_formed": "CC(C)(C)c1nc2c[c]c(C=O)cc2[nH]1 + [H]", "bond_dissociation_enthalpy_kcal_per_mol": 113.5}
{"bond": "C-C", "radicals_formed": "C[C](C)C + O=Cc1ccc2n[c][nH]c2c1", "bond_dissociation_enthalpy_kcal_per_mol": 106.9}
{"bond": "C-H", "radicals_formed": "[CH2]C(C)(C)c1nc2ccc(C=O)cc2[nH]1 + [H]", "bond_dissociation_enthalpy_kcal_per_mol": 102.8}
{"bond": "C-C", "radicals_formed": "CC(C)(C)c1nc2cc[c]cc2[nH]1 + [CH]=O", "bond_dissociation_enthalpy_kcal_per_mol": 101.0}
{"bond": "N-H", "radicals_formed": "CC(C)(C)C1=Nc2ccc(C=O)cc2[N]1 + [H]", "bond_dissociation_enthalpy_kcal_per_mol": 99.6}
{"bond": "C-H", "radicals_formed": "CC(C)(C)c1nc2ccc([C]=O)cc2[nH]1 + [H]", "bond_dissociation_enthalpy_kcal_per_mol": 91.0}
{"bond": "C-C", "radicals_formed": "[CH3] + C[C](C)c1nc2ccc(C=O)cc2[nH]1", "bond_dissociation_enthalpy_kcal_per_mol": 75.2}